Conformers of CP(C)[C@H]1CC[C@H]([C@@H]2CO2)C1, calculated (isolated molecules, atoms numbered as in the SMILES, hydrogens last, from a machine-learned potential, ±0.004 eV)

conformer	shape	ΔE (eV)
1	C1-P2-C4-C5 172°; C6-C7-C8-C9 146°	0.000
2	C1-P2-C4-C5 175°; C6-C7-C8-C9 144°	0.011
3	C1-P2-C4-C5 174°; C6-C7-C8-C9 -92°	0.012
4	C1-P2-C4-C5 73°; C6-C7-C8-C9 144°	0.019
5	C1-P2-C4-C5 73°; C6-C7-C8-C9 149°	0.047